Computed reaction enthalpies from bond strengths (gas phase, 298.15 K, bond dissociation enthalpies in kJ/mol, ±2 kJ/mol):

N#CN1CCOC(Cl)C1 + BrBr → N#CN1CC(Cl)OC(Br)C1 + Br; broken C-H in N#CN1CCOC(Cl)C1 415.8, Br-Br in BrBr 192.5; formed C-Br in N#CN1CC(Cl)OC(Br)C1 286.1, H-Br in Br 364.7; ΔH 608.3 - 650.8 = -42.5 kJ/mol